## Tautomeric equilibria (calculated, isolated molecules, 298.15 K, machine-learned potential, ±0.3 kcal/mol)

tautomer A	tautomer B	ΔH (A to B) (kcal/mol)	ΔG (A to B) (kcal/mol)	B at equilibrium (%)
CC(=O)OC(N)N=C(O)c1ccccc1	CC(=O)OC(N)NC(=O)c1ccccc1	-9.6	-10.0	>99
C=C(O)OC(N)NC(=O)c1ccccc1	CC(=O)OC(N)NC(=O)c1ccccc1	-25.0	-25.9	>99
C=C(O)OC(N)N=C(O)c1ccccc1	CC(=O)OC(N)NC(=O)c1ccccc1	-32.9	-34.4	>99
C=C(O)C=[N+]([O-])O	CC(O)=C[N+](=O)[O-]	-16.1	-15.9	>99
CC(O)=C=[N+]([O-])O	CC(O)=C[N+](=O)[O-]	-46.3	-44.6	>99
C=C(O)C[N+](=O)[O-]	CC(O)=C[N+](=O)[O-]	-10.3	-9.9	>99
CC(=O)C=[N+]([O-])O	CC(O)=C[N+](=O)[O-]	-4.4	-3.9	>99